Reaction enthalpies from bond strengths (calculated, isolated molecules, 298.15 K, bond dissociation enthalpies in kJ/mol, ±2 kJ/mol)

CS(=O)(=O)C1OC1C(F)F + ClCl → CS(=O)(=O)C1OC1C(F)(F)Cl + Cl: ΔH -121 kJ/mol
  broken: C-H in CS(=O)(=O)C1OC1C(F)F 421, Cl-Cl in ClCl 242
  formed: C-Cl in CS(=O)(=O)C1OC1C(F)(F)Cl 353, H-Cl in Cl 431